Reaction enthalpies from bond strengths (calculated, gas phase, 298.15 K, bond dissociation enthalpies in kcal/mol, ±0.5 kcal/mol):

CC(=O)Oc1cnccc1N + O → CC(=O)O + Nc1ccncc1O; broken C-O in CC(=O)Oc1cnccc1N 69.0, O-H in O 118.6; formed C-O in CC(=O)O 109.3, O-H in Nc1ccncc1O 80.2; ΔH 187.6 - 189.5 = -1.9 kcal/mol

O=C(O)C(=O)CBr + F → O=C(O)F + O=CCBr; broken C-C in O=C(O)C(=O)CBr 78.3, F-H in F 136.3; formed C-F in O=C(O)F 121.6, C-H in O=CCBr 88.7; ΔH 214.6 - 210.3 = 4.3 kcal/mol

C=Cc1nc(C(C)(C)C)co1 + [H][H] → C=C + CC(C)(C)c1cocn1; broken C-C in C=Cc1nc(C(C)(C)C)co1 125.0, H-H in [H][H] 104.1; formed C-H in C=C 110.5, C-H in CC(C)(C)c1cocn1 118.4; ΔH 229.1 - 228.9 = 0.2 kcal/mol

O=C1CC(Cc2ccccc2)CN1C1CC1 + BrBr → BrCc1ccccc1 + O=C1CC(Br)CN1C1CC1; broken C-C in O=C1CC(Cc2ccccc2)CN1C1CC1 76.7, Br-Br in BrBr 46.0; formed C-Br in BrCc1ccccc1 58.5, C-Br in O=C1CC(Br)CN1C1CC1 68.7; ΔH 122.7 - 127.2 = -4.5 kcal/mol